# Electron affinities of radicals (computed, gas phase, 298.15 K, ±0.5 kcal/mol)

radical: anion | electron affinity (kcal/mol)
- [C]#Cn1nnc(O)c1N: [C-]#Cn1nnc(O)c1N | 84.4
- C#Cn1nnc([O])c1N: C#Cn1nnc([O-])c1N | 47.4
- C#Cn1nnc(O)c1[NH]: C#Cn1nnc(O)c1[NH-] | 50.4
- [C]#Cn1nnc2c1SC2: [C-]#Cn1nnc2c1SC2 | 84.2
- C(#CC1CC2CC[N]C2C1)c1cc2cnccc2c2nncnc12: C(#CC1CC2CC[N-]C2C1)c1cc2cnccc2c2nncnc12 | 35.2
- C(#CC1CCC(C=Cc2ccsc2)CC1)C1=CN=N[N]1: C(#CC1CCC(C=Cc2ccsc2)CC1)c1cnn[n-]1 | 80.7
- C(#CC1CCCC1)c1cccc2c1C=N[N]2: C(#CC1CCCC1)c1cccc2[n-]ncc12 | 67.5